## Computed proton affinities (gas phase, 298.15 K, from a machine-learned potential, ±0.02 eV)

### CSCOC(=O)C(N)C(F)(F)F

ion formed	atom	proton affinity (eV)
CSCOC(=O)C([NH3+])C(F)(F)F	N	8.994
CSCOC(=[OH+])C(N)C(F)(F)F	O	8.736
C[SH+]COC(=O)C(N)C(F)(F)F	S	8.348

### CSCOC(=O)C(N)C(N)=O

ion formed	atom	proton affinity (eV)
CSCOC(=O)C([NH3+])C(N)=O	N	9.624
CSCOC(=O)C(N)C(N)=[OH+]	O	9.445

### CSCOC(=O)C(N)C1CC1

ion formed	atom	proton affinity (eV)
CSCOC(=O)C([NH3+])C1CC1	N	9.673
CSCOC(=[OH+])C(N)C1CC1	O	9.280
C[SH+]COC(=O)C(N)C1CC1	S	8.684

### CSCOC(=O)C(N)CO

ion formed	atom	proton affinity (eV)
CSCOC(=O)C([NH3+])CO	N	9.604
CSCOC(=[OH+])C(N)CO	O	9.140
C[SH+]COC(=O)C(N)CO	S	8.817

### CSCOC(=O)C(N)F

ion formed	atom	proton affinity (eV)
CSCOC(=O)C([NH3+])F	N	8.849
CSCOC(=[OH+])C(N)F	O	8.633
C[SH+]COC(=O)C(N)F	S	8.486

### CSCOC(=O)C(N)N

ion formed	atom	proton affinity (eV)
CSCOC(=O)C(N)[NH3+]	N	9.567
CSCOC(=[OH+])C(N)N	O	9.095
C[SH+]COC(=O)C(N)N	S	8.620